**Isomers, computed (gas phase, 298.15 K, ±0.3 kcal/mol)**

C9H19NO3Si:

isomer: ΔH relative to the lowest isomer listed (kcal/mol)
CO/C(C[Si](C)(C)C)=N/COC(C)=O: 0.0
CO/C(C[Si](C)(C)C)=N\COC(C)=O: 4.9

C6H11NO2:

CCNC(=O)CC(C)=O: 0.0
CCCC(=O)NCC=O: 7.4
C=CCC(=O)NCCO: 20.3
O=C(CO)NCC1CC1: 26.3